Relaxed molecules: calculated positions (Å); atoms in no particular order

27
C11H13ClO2
O 2.43 1.73 -0.77
C 0.73 0.34 -1.70
C 1.79 0.50 -0.62
H -1.78 -1.89 -2.49
H -1.53 -0.25 -3.07
Cl -1.06 -0.01 4.66
O 0.46 1.29 -2.40
C 0.35 1.42 1.22
H 2.51 -0.32 -0.73
C 0.07 -1.01 -1.87
H -1.91 0.64 -0.77
H -2.10 -0.99 -0.15
H -3.28 -0.33 -1.27
C -2.22 -0.37 -1.03
H 0.29 2.34 0.65
H 0.62 -1.83 3.28
H 1.82 -1.62 1.12
H -0.92 2.13 2.81
C 0.54 -0.93 2.69
C -0.32 1.31 2.43
H 0.61 -1.50 -2.69
C -0.22 0.13 3.15
C 1.21 -0.80 1.48
H 1.97 2.17 -1.49
C 1.12 0.37 0.73
H 0.23 -1.61 -0.98
C -1.41 -0.90 -2.20

Bonds of each atom but hydrogen, with their lengths:
O1: C3 1.39, H24 0.96
C2: C3 1.52, O7 1.21, C10 1.51
C3: O1 1.39, C2 1.52, H9 1.10, C25 1.51
Cl6: C22 1.73
O7: C2 1.21
C8: H15 1.08, C20 1.39, C25 1.39
C10: C2 1.51, H21 1.10, H26 1.09, C27 1.52
C14: H11 1.09, H12 1.08, H13 1.09, C27 1.52
C19: H16 1.08, C22 1.38, C23 1.39
C20: C8 1.39, H18 1.08, C22 1.39
C22: Cl6 1.73, C19 1.38, C20 1.39
C23: H17 1.08, C19 1.39, C25 1.39
C25: C3 1.51, C8 1.39, C23 1.39
C27: H4 1.10, H5 1.09, C10 1.52, C14 1.52

Double bond: C2=O7
Aromatic bonds: C8:C20, C8:C25, C19:C22, C19:C23, C20:C22, C23:C25

SMILES: CCCC(=O)[C@@H](O)c1ccc(Cl)cc1

Atoms in the order of the SMILES: C14, C27, C10, C2, O7, C3, O1, C25, C23, C19, C22, Cl6, C20, C8

---

32
C15H15NO
H 1.06 3.02 0.44
C -2.60 -1.93 1.66
H 1.57 1.05 -5.20
C 0.67 1.02 -0.22
H 0.43 -0.89 -1.16
C 2.55 1.40 -4.85
C 0.78 0.12 -1.28
H -1.72 0.05 0.08
H -2.20 -4.26 4.09
C -0.84 -2.65 3.68
C -1.45 -1.17 1.88
H 0.33 -0.96 3.03
H -0.15 -2.93 4.46
O 2.41 2.30 -3.77
C -0.57 -1.54 2.89
C -2.87 -3.04 2.46
C 1.83 1.81 -2.64
H -1.27 2.24 1.08
H -3.77 -3.62 2.28
C 1.36 0.51 -2.48
C -1.99 -3.40 3.47
H -3.29 -1.65 0.87
H 3.03 1.96 -5.65
H -0.87 1.47 2.70
H 2.08 3.72 -1.71
N 0.15 0.59 1.02
C 1.72 2.71 -1.58
C -0.92 1.37 1.62
H 1.44 -0.21 -3.29
C -1.20 0.03 1.03
H 3.17 0.55 -4.58
C 1.14 2.32 -0.38

Bonds of each atom but hydrogen, with their lengths:
C2: C11 1.40, C16 1.39, H22 1.09
C4: C7 1.39, N26 1.41, C32 1.39
C6: H3 1.10, O14 1.41, H23 1.09, H31 1.09
C7: C4 1.39, H5 1.08, C20 1.39
C10: H13 1.08, C15 1.39, C21 1.39
C11: C2 1.40, C15 1.39, C30 1.49
O14: C6 1.41, C17 1.36
C15: C10 1.39, C11 1.39, H12 1.08
C16: C2 1.39, H19 1.09, C21 1.39
C17: O14 1.36, C20 1.39, C27 1.39
C20: C7 1.39, C17 1.39, H29 1.09
C21: H9 1.08, C10 1.39, C16 1.39
N26: C4 1.41, C28 1.45, C30 1.46
C27: C17 1.39, H25 1.08, C32 1.39
C28: H18 1.08, H24 1.09, N26 1.45, C30 1.49
C30: H8 1.08, C11 1.49, N26 1.46, C28 1.49
C32: H1 1.08, C4 1.39, C27 1.39

Aromatic bonds: C2:C11, C2:C16, C4:C7, C4:C32, C7:C20, C10:C15, C10:C21, C11:C15, C16:C21, C17:C20, C17:C27, C27:C32

SMILES: COc1ccc(N2C[C@@H]2c2ccccc2)cc1

Atoms in the order of the SMILES: C6, O14, C17, C27, C32, C4, N26, C28, C30, C11, C15, C10, C21, C16, C2, C7, C20

---

19
C5H11NO2
C -1.54 0.38 -0.44
H 2.89 -1.23 0.10
H -2.46 0.93 -0.21
O -0.92 0.91 -1.59
H -1.94 -0.26 -2.95
H 3.29 -1.42 1.82
H -1.81 -0.67 -0.61
H 2.05 -2.44 1.06
C -0.60 0.49 0.72
H 2.21 0.22 3.01
O 0.45 -0.45 0.52
C 1.43 -0.44 1.44
C -1.74 0.79 -2.72
N 1.39 0.35 2.44
H -1.21 1.24 -3.56
H -1.11 0.26 1.66
H -0.18 1.49 0.79
H -2.70 1.30 -2.58
C 2.49 -1.44 1.09

Bonds of each atom but hydrogen, with their lengths:
C1: H3 1.10, O4 1.41, H7 1.10, C9 1.50
O4: C1 1.41, C13 1.40
C9: C1 1.50, O11 1.42, H16 1.09, H17 1.09
O11: C9 1.42, C12 1.34
C12: O11 1.34, N14 1.28, C19 1.50
C13: O4 1.40, H5 1.09, H15 1.09, H18 1.10
N14: H10 1.01, C12 1.28
C19: H2 1.09, H6 1.08, H8 1.09, C12 1.50

Double bond: C12=N14

SMILES: COCCOC(C)=N

Atoms in the order of the SMILES: C13, O4, C1, C9, O11, C12, C19, N14

---

22
C8H9NO3S
C -0.95 -0.88 -0.04
N -0.77 2.00 3.37
H -0.77 -1.02 2.47
H 0.98 0.69 -0.99
H 0.92 -0.54 2.64
C 0.97 0.65 0.09
C 1.97 1.45 0.76
C -2.23 -1.89 -2.30
H 2.84 2.17 -1.02
H -2.08 -2.88 -1.89
C 0.05 -0.11 0.72
C -0.46 1.00 2.87
O 0.35 -1.51 -2.27
S -0.87 -0.86 -1.88
H 3.60 2.78 0.55
C -0.05 -0.24 2.22
H 1.99 1.48 1.84
H -3.15 -1.45 -1.93
O -1.81 -1.56 0.46
H -2.22 -1.92 -3.39
O -1.14 0.47 -2.33
C 2.86 2.17 0.06

Bonds of each atom but hydrogen, with their lengths:
C1: C11 1.47, S14 1.84, O19 1.20
N2: C12 1.16
C6: H4 1.08, C7 1.45, C11 1.35
C7: C6 1.45, H17 1.08, C22 1.34
C8: H10 1.08, S14 1.76, H18 1.08, H20 1.09
C11: C1 1.47, C6 1.35, C16 1.51
C12: N2 1.16, C16 1.46
O13: S14 1.44
S14: C1 1.84, C8 1.76, O13 1.44, O21 1.43
C16: H3 1.09, H5 1.10, C11 1.51, C12 1.46
O19: C1 1.20
O21: S14 1.43
C22: C7 1.34, H9 1.08, H15 1.08

Double bonds: C1=O19, C6=C11, C7=C22, O13=S14, S14=O21
Triple bond: N2#C12

SMILES: C=C/C=C(\CC#N)C(=O)S(C)(=O)=O

Atoms in the order of the SMILES: C22, C7, C6, C11, C16, C12, N2, C1, O19, S14, C8, O21, O13

---

28
C9H16O2Si
O -2.42 1.69 -1.84
H -0.69 1.17 1.84
H 0.17 0.91 3.35
O 3.04 0.44 -0.56
H -4.13 0.05 -1.97
H -0.42 -1.81 0.97
H -0.88 0.18 -0.23
C -2.22 -0.56 -2.58
H 1.16 -2.59 1.01
C -0.47 0.47 -1.19
C 0.30 1.12 2.29
C 3.01 -0.29 2.41
H 2.86 -0.60 3.45
C -1.48 0.71 -2.27
H 3.52 0.67 2.41
H -0.97 1.05 -3.17
H -1.93 2.49 -1.64
H 1.27 0.87 -2.33
H -3.99 -1.68 -2.60
C 1.85 0.33 -0.29
Si 1.39 -0.18 1.51
H -1.61 -1.35 -2.98
C -3.52 -0.74 -2.37
H 3.67 -1.02 1.94
C 0.53 -1.84 1.50
H 0.76 2.11 2.21
H 0.34 -2.18 2.52
C 0.86 0.58 -1.37

Bonds of each atom but hydrogen, with their lengths:
O1: C14 1.42, H17 0.96
O4: C20 1.23
C8: C14 1.50, H22 1.08, C23 1.33
C10: H7 1.08, C14 1.50, C28 1.35
C11: H2 1.09, H3 1.09, Si21 1.87, H26 1.09
C12: H13 1.10, H15 1.09, Si21 1.86, H24 1.09
C14: O1 1.42, C8 1.50, C10 1.50, H16 1.09
C20: O4 1.23, Si21 1.93, C28 1.49
Si21: C11 1.87, C12 1.86, C20 1.93, C25 1.87
C23: H5 1.08, C8 1.33, H19 1.08
C25: H6 1.09, H9 1.10, Si21 1.87, H27 1.09
C28: C10 1.35, H18 1.08, C20 1.49

Double bonds: O4=C20, C8=C23, C10=C28

SMILES: C=C[C@@H](O)/C=C/C(=O)[Si](C)(C)C

Atoms in the order of the SMILES: C23, C8, C14, O1, C10, C28, C20, O4, Si21, C11, C25, C12

---

31
C14H16O
H 4.89 2.32 -2.36
C 3.89 2.35 -2.78
H -3.61 -3.54 3.48
H -3.49 -1.03 3.06
H 3.07 1.07 -1.25
C 2.88 1.63 -2.16
H -1.46 -2.24 5.23
C 3.63 3.10 -3.92
H 2.13 3.71 -5.33
C -2.42 -2.74 5.08
H -2.42 -3.67 5.65
H 0.32 2.42 -4.23
C 2.34 3.13 -4.44
C -1.10 0.21 0.09
C -1.85 -1.43 1.82
C 0.81 -0.14 -1.43
C -2.71 -1.74 2.80
O 0.53 1.01 -2.13
H 0.28 -1.50 0.02
C -1.92 -0.18 1.08
C 0.03 -0.54 -0.42
H 1.65 -0.71 -1.79
C 1.60 1.66 -2.70
C 1.32 2.41 -3.83
H -1.88 -3.66 3.20
H -3.20 -2.09 5.49
C -2.66 -3.01 3.60
H -2.73 0.49 1.37
H -1.27 1.17 -0.38
H 4.43 3.66 -4.39
H -1.08 -2.14 1.56

Bonds of each atom but hydrogen, with their lengths:
C2: H1 1.09, C6 1.39, C8 1.39
C6: C2 1.39, H5 1.09, C23 1.39
C8: C2 1.39, C13 1.39, H30 1.08
C10: H7 1.09, H11 1.09, H26 1.09, C27 1.52
C13: C8 1.39, H9 1.08, C24 1.39
C14: C20 1.34, C21 1.45, H29 1.08
C15: C17 1.34, C20 1.45, H31 1.08
C16: O18 1.38, C21 1.34, H22 1.08
C17: H4 1.09, C15 1.34, C27 1.50
O18: C16 1.38, C23 1.38
C20: C14 1.34, C15 1.45, H28 1.09
C21: C14 1.45, C16 1.34, H19 1.09
C23: C6 1.39, O18 1.38, C24 1.38
C24: H12 1.08, C13 1.39, C23 1.38
C27: H3 1.09, C10 1.52, C17 1.50, H25 1.09

Double bonds: C14=C20, C15=C17, C16=C21
Aromatic bonds: C2:C6, C2:C8, C6:C23, C8:C13, C13:C24, C23:C24

SMILES: CC/C=C/C=C\C=C/Oc1ccccc1

Atoms in the order of the SMILES: C10, C27, C17, C15, C20, C14, C21, C16, O18, C23, C6, C2, C8, C13, C24

---

27
C12H12O2S
C -1.64 0.61 -0.93
H -1.98 1.34 -2.91
H 1.87 -3.46 1.51
C 1.83 -2.92 2.46
O 1.37 -0.58 2.70
H 0.01 3.39 -5.05
H -2.24 -0.34 1.47
C -0.50 2.78 -4.32
H 2.84 -2.61 2.73
H -1.46 3.25 -4.06
C 0.43 1.25 0.11
C 1.26 -3.78 3.49
C -0.79 0.56 0.17
C -0.08 2.00 -2.13
H -2.59 0.09 -0.89
C 0.78 -4.47 4.35
H -0.79 0.24 2.30
H 1.10 1.22 0.95
C -1.16 -0.22 1.39
C 0.78 1.96 -1.03
H 1.71 2.50 -1.08
C 1.01 -1.65 2.27
O 0.35 2.72 -3.19
S -0.49 -1.91 1.39
H -0.68 1.79 -4.73
H 0.36 -5.08 5.11
C -1.30 1.32 -2.08

Bonds of each atom but hydrogen, with their lengths:
C1: C13 1.39, H15 1.08, C27 1.39
C4: H3 1.09, H9 1.09, C12 1.46, C22 1.52
O5: C22 1.21
C8: H6 1.08, H10 1.10, O23 1.42, H25 1.09
C11: C13 1.40, H18 1.07, C20 1.39
C12: C4 1.46, C16 1.20
C13: C1 1.39, C11 1.40, C19 1.49
C14: C20 1.40, O23 1.35, C27 1.40
C16: C12 1.20, H26 1.06
C19: H7 1.09, C13 1.49, H17 1.08, S24 1.82
C20: C11 1.39, C14 1.40, H21 1.08
C22: C4 1.52, O5 1.21, S24 1.76
O23: C8 1.42, C14 1.35
S24: C19 1.82, C22 1.76
C27: C1 1.39, H2 1.07, C14 1.40

Double bond: O5=C22
Triple bond: C12#C16
Aromatic bonds: C1:C13, C1:C27, C11:C13, C11:C20, C14:C20, C14:C27

SMILES: C#CCC(=O)SCc1ccc(OC)cc1

Atoms in the order of the SMILES: C16, C12, C4, C22, O5, S24, C19, C13, C11, C20, C14, O23, C8, C27, C1